Reaction thermochemistry (computed, gas phase, 298.15 K, machine-learned potential, ±0.5 kcal/mol)

reaction: type | reaction enthalpy (kcal/mol) | ΔG (kcal/mol)
CCSCC1CC1 + ClCl -> ClCCSCC1CC1 + Cl: chlorination of a saturated carbon | -28.8 | -28.3
CCSCC1CC1 + OO -> CCS(=O)CC1CC1 + O: oxidation of the sulfur atom with hydrogen peroxide | -52.7 | -51.8
CCSCC=O + OO -> CCSCC(=O)O + O: oxidation of the C(=O)-H group with hydrogen peroxide | -86.9 | -85.4
CCSCC=O + NO -> CCSCC=NO + O: oxime formation | -13.1 | -11.7
CCSCCOC + ClCl -> COCCSCCCl + Cl: chlorination of a saturated carbon | -28.1 | -27.1
CCSCCOC + C -> CC + COCCSC: exchange of groups with methane | 3.2 | 2.1
CCSCCc1ccccc1 + O[N+](=O)[O-] -> CCSCCc1ccc([N+](=O)[O-])cc1 + O: nitration of the aromatic ring with nitric acid | -30.9 | -29.3
CCSCCc1ccccc1 + ClCl -> ClCCSCCc1ccccc1 + Cl: chlorination of a saturated carbon | -29.0 | -28.2
CCSCCl + ClCl -> CC(Cl)SCCl + Cl: chlorination of a saturated carbon | -30.0 | -29.2
CCSCCl + C -> CC + CSCCl: exchange of groups with methane | 3.3 | 2.4
CCSCF + OO -> CCS(=O)CF + O: oxidation of the sulfur atom with hydrogen peroxide | -47.8 | -46.5
CCSCF + C -> CC + CSCF: exchange of groups with methane | 3.2 | 2.4